# Heats of reaction, computed (gas phase, 298.15 K, ±4 kJ/mol)

| reaction | type | heat of reaction (kJ/mol) |
| --- | --- | --- |
| CC(=O)Nc1ccc2ccc(Cl)c([N+](=O)[O-])c2c1 + Cl (hydrogen chloride) = CC(=O)Nc1ccc2cccc([N+](=O)[O-])c2c1 + ClCl (chlorine) | reverse of the chlorination of the aromatic ring | 103.7 |